## Conformers (computed, isolated molecules, atoms numbered as in the SMILES, hydrogens last, from a machine-learned potential, ±0.004 eV)

### C=C[C@@H](COC)O/C=C/O

conformer  shape                                                                                       relative energy (eV)
1          C1-C2-C3-C4 -107°; C2-C3-C4-O5 -165°; C3-C4-O5-C6 -175°; C2-C3-O7-C8 80°; C3-O7-C8-C9 130°  0.000
2          C1-C2-C3-C4 119°; C2-C3-C4-O5 -169°; C3-C4-O5-C6 -176°; C2-C3-O7-C8 76°; C3-O7-C8-C9 -132°  0.010
3          C1-C2-C3-C4 -109°; C2-C3-C4-O5 -160°; C3-C4-O5-C6 -76°; C2-C3-O7-C8 82°; C3-O7-C8-C9 -11°   0.019
4          C1-C2-C3-C4 98°; C2-C3-C4-O5 -67°; C3-C4-O5-C6 179°; C2-C3-O7-C8 72°; C3-O7-C8-C9 2°        0.023
5          C1-C2-C3-C4 -126°; C2-C3-C4-O5 -74°; C3-C4-O5-C6 178°; C2-C3-O7-C8 156°; C3-O7-C8-C9 4°     0.035

### NCC[C@@H](O)CO[N+](=O)[O-]

conformer  shape                                                                                                                     relative energy (eV)
1          H11-N1-C2-C3 73°; N1-C2-C3-C4 59°; C2-C3-C4-O5 -67°; C3-C4-O5-H18 44°; C3-C4-C6-O7 55°; hydrogen bond O5-H···N1 1.96 Å    0.000
2          H11-N1-C2-C3 -171°; N1-C2-C3-C4 59°; C2-C3-C4-O5 -66°; C3-C4-O5-H18 43°; C3-C4-C6-O7 47°; hydrogen bond O5-H···N1 1.96 Å  0.013

### C#CCCOC(=O)OCN

conformer  shape                                                                                       relative energy (eV)
1          C2-C3-C4-O5 175°; C3-C4-O5-C6 81°; C4-O5-C6-O7 0°; O5-C6-O8-C9 -179°; C6-O8-C9-N10 -180°    0.000
2          C2-C3-C4-O5 -180°; C3-C4-O5-C6 -180°; C4-O5-C6-O7 0°; O5-C6-O8-C9 180°; C6-O8-C9-N10 -180°  0.011
3          C2-C3-C4-O5 -61°; C3-C4-O5-C6 -79°; C4-O5-C6-O7 -1°; O5-C6-O8-C9 180°; C6-O8-C9-N10 179°    0.021
4          C2-C3-C4-O5 -64°; C3-C4-O5-C6 111°; C4-O5-C6-O7 5°; O5-C6-O8-C9 -180°; C6-O8-C9-N10 -180°   0.054
5          C2-C3-C4-O5 59°; C3-C4-O5-C6 79°; C4-O5-C6-O7 3°; O5-C6-O8-C9 3°; C6-O8-C9-N10 180°         0.116

### CN(C)/C=C/[C@@H](C=O)c1ccco1

conformer  shape                                                                   relative energy (eV)
1          C1-N2-C4-C5 -8°; C4-C5-C6-C7 97°; C5-C6-C7-O8 -116°; C5-C6-C9-C10 131°  0.000
2          C1-N2-C4-C5 8°; C4-C5-C6-C7 65°; C5-C6-C7-O8 -108°; C5-C6-C9-C10 132°   0.022
3          C1-N2-C4-C5 -8°; C4-C5-C6-C7 122°; C5-C6-C7-O8 -4°; C5-C6-C9-C10 -5°    0.024
4          C1-N2-C4-C5 8°; C4-C5-C6-C7 127°; C5-C6-C7-O8 -2°; C5-C6-C9-C10 119°    0.025
5          C1-N2-C4-C5 8°; C4-C5-C6-C7 47°; C5-C6-C7-O8 -105°; C5-C6-C9-C10 135°   0.026

### COC(=O)[C@@H]1COC(=O)[C@H]1OC(C)=O

conformer  shape                                                                          relative energy (eV)
1          C1-O2-C3-O4 7°; O2-C3-C5-C6 -143°; C8-C10-O11-C12 -158°; C10-O11-C12-C13 179°  0.000
2          C1-O2-C3-O4 -7°; O2-C3-C5-C6 52°; C8-C10-O11-C12 -158°; C10-O11-C12-C13 178°   0.035
3          C1-O2-C3-O4 0°; O2-C3-C5-C6 -116°; C8-C10-O11-C12 53°; C10-O11-C12-C13 -173°   0.041
4          C1-O2-C3-O4 0°; O2-C3-C5-C6 -80°; C8-C10-O11-C12 -91°; C10-O11-C12-C13 174°    0.062
5          C1-O2-C3-O4 1°; O2-C3-C5-C6 -176°; C8-C10-O11-C12 54°; C10-O11-C12-C13 -175°   0.072

### C=C[C@@H]1C[C@@H]1/C=C/CN

conformer  shape                                                                      relative energy (eV)
1          C1-C2-C3-C4 -146°; C4-C5-C6-C7 22°; C6-C7-C8-N9 121°; C7-C8-N9-H21 176°    0.000
2          C1-C2-C3-C4 -147°; C4-C5-C6-C7 23°; C6-C7-C8-N9 -123°; C7-C8-N9-H21 -177°  0.003
3          C1-C2-C3-C4 -20°; C4-C5-C6-C7 146°; C6-C7-C8-N9 123°; C7-C8-N9-H21 178°    0.005
4          C1-C2-C3-C4 -145°; C4-C5-C6-C7 25°; C6-C7-C8-N9 -1°; C7-C8-N9-H21 -58°     0.008
5          C1-C2-C3-C4 146°; C4-C5-C6-C7 148°; C6-C7-C8-N9 -122°; C7-C8-N9-H21 65°    0.087